Calculated enthalpies of isomers (isolated molecules, 298.15 K):

C14H19NS (±0.011 eV):

isomer	enthalpy above the lowest of these (eV)
c1ccc(CC[C@H]2SC[C@H]3CCC[C@@H]32)nc1	0.203
c1ccc(CC[C@H]2SC[C@H]3CCC[C@H]32)nc1	0.060
c1ccc(CC[C@H]2SC[C@@H]3CCC[C@H]32)nc1	0.255
c1ccc(CC[C@H]2SC[C@@H]3CCC[C@@H]32)nc1	0.000

C10H21N3O3S (±0.012 eV):

isomer	enthalpy above the lowest of these (eV)
NS(=O)(=O)[C@H]1CC[C@H]2[C@H](CCO)CNC[C@@H]2N1	0.042
NS(=O)(=O)[C@H]1CC[C@H]2[C@H](CCO)CNC[C@H]2N1	0.169
NS(=O)(=O)[C@H]1CC[C@H]2[C@@H](CCO)CNC[C@@H]2N1	0.000
NS(=O)(=O)[C@H]1CC[C@H]2[C@@H](CCO)CNC[C@H]2N1	0.240

C13H17NO4 (±0.012 eV):

isomer	enthalpy above the lowest of these (eV)
CO/C(COC(C)=O)=N\Cc1ccc(OC)cc1	0.250
CO/C(COC(C)=O)=N/Cc1ccc(OC)cc1	0.000

C15H22 (±0.03 eV):

isomer	enthalpy above the lowest of these (eV)
CC(C)(C)CCc1cccc(C2CC2)c1	0.874
CC(C)c1ccc2c(c1)[C@H](C(C)(C)C)C2	0.924
CC(C)(C)c1cccc(CCC2CC2)c1	0.936
C=Cc1cc(CC)c(C)c(C(C)(C)C)c1	0.731
CC(C)/C=C/c1cccc(C(C)(C)C)c1	0.453
CCc1cccc(C(C)(C)C)c1C1CC1	1.366
C[C@H](CCC1CCCC1)c1ccccc1	0.191
c1ccc(CCCC2CCCCC2)cc1	0.000
C[C@H]1CCCC[C@@H](Cc2ccccc2)C1	0.171
CC(C)C/C=C/c1cccc(C(C)C)c1	0.481
c1ccc(CC2CCCCCCC2)cc1	0.429
CCc1ccccc1C[C@H]1CC[C@@H]1CC	0.845

C13H13FO3 (±0.03 eV):

isomer	enthalpy above the lowest of these (eV)
CC(=O)C[C@H]1COC(=O)[C@@H]1c1ccc(F)cc1	0.104
CC(=O)C[C@H]1C(=O)OC[C@H]1c1ccc(F)cc1	0.000

C15H26N2O2 (±0.013 eV):

isomer	enthalpy above the lowest of these (eV)
C#C[C@]12C[C@H](N(C)COCC)C[C@@H]1[C@H](NC)C[C@@H]2O	0.442
C#C[C@]12C[C@H](N(C)COCC)C[C@H]1[C@@H](NC)C[C@@H]2O	0.000
C#C[C@]12C[C@H](N(C)COCC)C[C@@H]1[C@@H](NC)C[C@@H]2O	0.388
C#C[C@]12C[C@H](N(C)COCC)C[C@@H]1[C@H](NC)C[C@H]2O	0.478

C11H8F3NO3 (±0.012 eV):

isomer	enthalpy above the lowest of these (eV)
O=C(O)[C@H]1C(=O)N[C@H]1c1ccc(C(F)(F)F)cc1	0.084
O=C(O)[C@H]1C(=O)N[C@@H]1c1ccc(C(F)(F)F)cc1	0.000

C9H18N2O (±0.01 eV):

isomer	enthalpy above the lowest of these (eV)
OCC[C@H]1CN[C@@H]2NCC[C@@H]2C1	0.000
OCC[C@H]1CN[C@H]2NCC[C@@H]2C1	0.097
OCC[C@H]1CN[C@@H]2NCC[C@H]2C1	0.025
OCC[C@H]1CN[C@H]2NCC[C@H]2C1	0.082